**Reaction enthalpies from bond strengths (computed, gas phase, 298.15 K, bond dissociation enthalpies in kJ/mol, ±3 kJ/mol)**

COc1ccc(C(O)C=CC(=O)C=O)cc1 + hydrogen chloride, Cl → COc1ccc(C(O)(Cl)C=CC(=O)C=O)cc1 + hydrogen, [H][H]; broken C-H in COc1ccc(C(O)C=CC(=O)C=O)cc1 251, Cl-H in hydrogen chloride, Cl 431; formed C-Cl in COc1ccc(C(O)(Cl)C=CC(=O)C=O)cc1 194, H-H in hydrogen, [H][H] 435; ΔH 682 - 629 = 53 kJ/mol